Isomers (computed, gas phase, 298.15 K)

**C8H13F3OS (±1 kJ/mol)**

isomer	enthalpy above the lowest of these (kJ/mol)
CS[C@]1(O)CC[C@@H](F)C[C@H]1C(F)F	4.9
CS[C@]1(O)CC[C@H](F)C[C@@H]1C(F)F	3.8
CS[C@]1(O)CC[C@@H](F)C[C@@H]1C(F)F	0.4
CS[C@]1(O)CC[C@H](F)C[C@H]1C(F)F	0.0

**C13H20O3 (±3 kJ/mol)**

isomer	enthalpy above the lowest of these (kJ/mol)
CCC(Cc1ccc(OC)cc1)(OC)OC	130.4
CC(=O)[C@H]1[C@H]2OCCC[C@@H]2CCC[C@H]1C=O	67.3
COC(=O)[C@H]1CC[C@H]2[C@H]3CCC[C@H]3O[C@H]2C1	0.0

**C16H20N2O (±1.2 kJ/mol)**

isomer	enthalpy above the lowest of these (kJ/mol)
C#Cc1ncccc1N(C)[C@H]1C[C@H]2CCOC[C@@H]2C1	6.0
C#Cc1ncccc1N(C)[C@H]1C[C@@H]2CCOC[C@H]2C1	4.6
C#Cc1ncccc1N(C)[C@@H]1C[C@@H]2CCOC[C@@H]2C1	0.1
C#Cc1ncccc1N(C)[C@H]1C[C@@H]2CCOC[C@@H]2C1	0.0

**C13H13N5O2 (±4 kJ/mol)**

isomer	enthalpy above the lowest of these (kJ/mol)
C(=C\[C@H]1CCc2ncncc2C1)/O/N=C/c1nnco1	301.6
Nc1nonc1Cc1nc2ncc3c(c2o1)CCCC3	143.3
CNc1cnnc(/C=C(\O)c2ccc(C(N)=O)cc2)n1	0.0